Geometry (computed, gas phase, Å, at the energy minimum)

11
C4H2BrNO2S
H -0.063 3.064 0.261
C -0.154 1.252 -0.980
Br -0.374 1.978 -2.687
O 0.080 -2.698 -0.033
C -0.043 1.993 0.163
O 0.306 -2.051 2.094
H -0.033 -2.231 -0.875
C 0.164 -1.782 0.935
S 0.147 0.954 1.504
C 0.064 -0.382 0.442
N -0.093 -0.097 -0.825
SMILES: O=C(O)c1nc(Br)cs1

11
C4H2ClNO2S
C -0.074 -0.256 -0.507
C -0.797 -1.220 -1.381
C 1.382 1.377 0.460
O -0.499 -1.401 -2.528
N -0.403 -0.065 0.744
Cl 0.226 1.312 2.928
S 1.242 0.666 -1.084
H 2.129 2.115 0.693
H -1.833 -1.538 0.149
O -1.797 -1.855 -0.767
C 0.425 0.863 1.291
SMILES: O=C(O)c1nc(Cl)cs1

12
C4H3NO3S
S -0.436 0.562 -1.779
C -0.780 0.980 0.681
C 1.213 -1.532 -0.966
H 1.388 -1.746 0.888
H -1.818 2.306 -0.734
H -0.775 0.965 2.555
C -1.165 1.476 -0.537
C 0.320 -0.404 -0.601
O 1.450 -1.835 -2.102
N 0.061 -0.084 0.647
O -1.186 1.486 1.859
O 1.727 -2.175 0.088
SMILES: O=C(O)c1nc(O)cs1